# Enthalpies of isomers (calculated, isolated molecules, 298.15 K)

## C7H14ClN (±0.008 eV)

| isomer | enthalpy above the lowest of these (eV) |
| --- | --- |
| CC[C@@H]1CCC[C@@H](Cl)N1 | 0.000 |
| CC[C@@H]1CCC[C@H](Cl)N1 | 0.218 |

## C10H9FN2O4 (±0.012 eV)

| isomer | enthalpy above the lowest of these (eV) |
| --- | --- |
| N[C@@]1(C(=O)O)C[C@@H](F)c2cc(C(=O)O)cnc21 | 0.000 |
| N[C@@]1(C(=O)O)C[C@H](F)c2cc(C(=O)O)cnc21 | 0.069 |

## C4H7FN2 (±0.014 eV)

| isomer | enthalpy above the lowest of these (eV) |
| --- | --- |
| N#CCC[C@@H](N)F | 0.000 |
| CC[C@@](N)(F)C#N | 0.181 |
| N#CC[C@@H](F)CN | 0.348 |
| N#C[C@@H](CN)CF | 0.511 |
| FC[C@@H]1CCN=N1 | 1.375 |

## C7H7N3O2 (±0.02 eV)

| isomer | enthalpy above the lowest of these (eV) |
| --- | --- |
| CC(=O)c1nccc(C(N)=O)n1 | 0.000 |
| CC(=O)c1ccnc(C(N)=O)n1 | 0.055 |
| N#CCc1cc(CC(=O)O)n[nH]1 | 0.624 |
| CC(=O)Oc1cc(CC#N)[nH]n1 | 1.100 |

## C10H16N4O4 (±0.012 eV)

| isomer | enthalpy above the lowest of these (eV) |
| --- | --- |
| COc1nnn([C@@H](O)[C@H]2CCCC[C@@H]2C(=O)O)n1 | 0.000 |
| COc1nnn([C@@H](O)[C@@H]2CCCC[C@H]2C(=O)O)n1 | 0.016 |
| COc1nnn([C@@H](O)[C@@H]2CCCC[C@@H]2C(=O)O)n1 | 0.017 |
| COc1nnn([C@@H](O)[C@H]2CCCC[C@H]2C(=O)O)n1 | 0.019 |

## C12H22N4O2S2 (±0.04 eV)

| isomer | enthalpy above the lowest of these (eV) |
| --- | --- |
| CN[C@@H](c1ccc(CN)nc1S(C)(=O)=O)N(C)CSC | 0.000 |
| CO[C@@H]1CSC[C@@H](CN)[C@@H]([C@@H](O)c2cn[nH]n2)[C@H]1SC | 0.234 |

## C8H11ClO2 (±0.02 eV)

| isomer | enthalpy above the lowest of these (eV) |
| --- | --- |
| CC#CCC(=O)O[C@@H](C)CCl | 0.000 |
| C#CC[C@@H](C)OC(=O)CCCl | 0.042 |
| C#CCCC(=O)O[C@@H](C)CCl | 0.061 |

## C9H12FN3O2S (±0.03 eV)

| isomer | enthalpy above the lowest of these (eV) |
| --- | --- |
| O=S(=O)(Nc1cccnn1)[C@@H]1CCC[C@H]1F | 0.000 |
| CS[C@@H](F)c1c(C)nc(CNO)nc1C=O | 0.834 |
| CN(C)[C@@H]1c2nnoc2[C@@](F)(C=O)C[C@H]1S | 1.466 |